Calculated bond lengths and angles (isolated molecules, atoms numbered as in the SMILES, hydrogens last):

NCCSc1nnc2c(Cl)c(Cl)sc2c1C(=O)O

bond: length (Å)
N1-C2: 1.467
C2-C3: 1.519
C3-S4: 1.811
S4-C5: 1.763
C5:N6: 1.349
N6:N7: 1.317
N7:C8: 1.337
C8:C9: 1.437
C9-Cl10: 1.700
C9:C11: 1.357
C11-Cl12: 1.697
C11:S13: 1.745
S13:C14: 1.722
C14:C15: 1.389
C15-C16: 1.504
C16=O17: 1.208
C16-O18: 1.318
C15:C5: 1.398
C14:C8: 1.407
N1-H19: 1.012
N1-H20: 1.014
C2-H21: 1.089
C2-H22: 1.094
C3-H23: 1.087
C3-H24: 1.091
O18-H25: 0.994

angle: value (degrees)
N1-C2-C3: 111.6
C2-C3-S4: 113.2
C3-S4-C5: 99.3
S4-C5-N6: 115.1
S4-C5-C15: 121.1
N6-C5-C15: 123.8
C5-N6-N7: 120.9
N6-N7-C8: 118.3
N7-C8-C9: 124.8
N7-C8-C14: 123.4
C9-C8-C14: 111.8
C8-C9-Cl10: 123.7
C8-C9-C11: 111.1
Cl10-C9-C11: 125.2

NC[C@H]1COC(=O)[C@@H]1c1ccccc1

bond: length (Å)
N1-C2: 1.462
C2-C3: 1.513
C3-C4: 1.523
C4-O5: 1.440
O5-C6: 1.355
C6=O7: 1.195
C6-C8: 1.526
C8-C9: 1.499
C9:C10: 1.395
C10:C11: 1.389
C11:C12: 1.392
C12:C13: 1.389
C13:C14: 1.391
C8-C3: 1.529
C14:C9: 1.393
N1-H15: 1.011
N1-H16: 1.012
C2-H17: 1.092
C2-H18: 1.096
C3-H19: 1.095
C4-H20: 1.092
C4-H21: 1.084
C8-H22: 1.096
C10-H23: 1.082
C11-H24: 1.081
C12-H25: 1.081
C13-H26: 1.081
C14-H27: 1.083

angle: value (degrees)
N1-C2-C3: 109.7
C2-C3-C4: 114.0
C2-C3-C8: 114.6
C4-C3-C8: 101.4
C3-C4-O5: 105.3
C4-O5-C6: 110.5
O5-C6-O7: 122.6
O5-C6-C8: 109.2
O7-C6-C8: 128.2
C6-C8-C9: 114.8
C6-C8-C3: 102.1
C9-C8-C3: 115.8
C8-C9-C10: 120.7
C8-C9-C14: 120.3

C=C[C@]12CNC[C@@H]1SC2

bond: length (Å)
C1=C2: 1.333
C2-C3: 1.510
C3-C4: 1.521
C4-N5: 1.504
N5-C6: 1.500
C6-C7: 1.507
C7-S8: 1.848
S8-C9: 1.860
C7-C3: 1.529
C9-C3: 1.547
C1-H10: 1.081
C1-H11: 1.081
C2-H12: 1.083
C4-H13: 1.088
C4-H14: 1.092
N5-H15: 1.009
C6-H16: 1.088
C6-H17: 1.087
C7-H18: 1.094
C9-H19: 1.088
C9-H20: 1.086

angle: value (degrees)
C1-C2-C3: 126.1
C2-C3-C4: 111.8
C2-C3-C7: 113.4
C2-C3-C9: 107.6
C4-C3-C7: 98.5
C4-C3-C9: 130.7
C7-C3-C9: 91.8
C3-C4-N5: 101.5
C4-N5-C6: 110.6
N5-C6-C7: 99.1
C6-C7-S8: 141.7
C6-C7-C3: 102.4
S8-C7-C3: 90.4
C7-S8-C9: 73.1

CP(C)COCOCc1ccco1

bond: length (Å)
C1-P2: 1.835
P2-C3: 1.836
P2-C4: 1.840
C4-O5: 1.423
O5-C6: 1.400
C6-O7: 1.400
O7-C8: 1.427
C8-C9: 1.483
C9:C10: 1.358
C10:C11: 1.432
C11:C12: 1.355
C12:O13: 1.358
O13:C9: 1.364
C1-H14: 1.089
C1-H15: 1.090
C1-H16: 1.089
C3-H17: 1.089
C3-H18: 1.090
C3-H19: 1.090
C4-H20: 1.093
C4-H21: 1.096
C6-H22: 1.091
C6-H23: 1.091
C8-H24: 1.091
C8-H25: 1.087
C10-H26: 1.076
C11-H27: 1.075
C12-H28: 1.074

angle: value (degrees)
C1-P2-C3: 99.4
C1-P2-C4: 99.5
C3-P2-C4: 99.1
P2-C4-O5: 112.2
C4-O5-C6: 112.8
O5-C6-O7: 113.0
C6-O7-C8: 113.4
O7-C8-C9: 113.5
C8-C9-C10: 132.7
C8-C9-O13: 117.2
C10-C9-O13: 110.0
C9-C10-C11: 106.5
C10-C11-C12: 105.8
C11-C12-O13: 110.8

OCC[C@H](F)c1ccc(Cl)cc1

bond: length (Å)
O1-C2: 1.424
C2-C3: 1.512
C3-C4: 1.520
C4-F5: 1.396
C4-C6: 1.501
C6:C7: 1.393
C7:C8: 1.389
C8:C9: 1.389
C9-Cl10: 1.732
C9:C11: 1.387
C11:C12: 1.390
C12:C6: 1.392
O1-H13: 0.958
C2-H14: 1.093
C2-H15: 1.092
C3-H16: 1.092
C3-H17: 1.090
C4-H18: 1.089
C7-H19: 1.081
C8-H20: 1.080
C11-H21: 1.080
C12-H22: 1.082

angle: value (degrees)
O1-C2-C3: 107.7
C2-C3-C4: 113.0
C3-C4-F5: 107.0
C3-C4-C6: 113.2
F5-C4-C6: 109.2
C4-C6-C7: 120.6
C4-C6-C12: 120.0
C7-C6-C12: 119.3
C6-C7-C8: 120.6
C7-C8-C9: 119.2
C8-C9-Cl10: 119.4
C8-C9-C11: 121.2
Cl10-C9-C11: 119.4
C9-C11-C12: 119.0